Conformers (calculated, isolated molecules, atoms numbered as in the SMILES, hydrogens last, from a machine-learned potential, ±0.1 kcal/mol)

**CC(=O)O/C=C\C=C\C1CCC1**

| conformer | shape | relative energy (kcal/mol) |
| --- | --- | --- |
| 1 | C1-C2-O4-C5 180°; C2-O4-C5-C6 179°; C5-C6-C7-C8 180°; C7-C8-C9-C10 128° | 0.00 |
| 2 | C1-C2-O4-C5 180°; C2-O4-C5-C6 178°; C5-C6-C7-C8 -179°; C7-C8-C9-C10 10° | 0.42 |
| 3 | C1-C2-O4-C5 179°; C2-O4-C5-C6 178°; C5-C6-C7-C8 -179°; C7-C8-C9-C10 133° | 1.09 |
| 4 | C1-C2-O4-C5 -180°; C2-O4-C5-C6 -180°; C5-C6-C7-C8 -179°; C7-C8-C9-C10 -54° | 1.87 |

**CC(=O)CC(C)(C)NC(C)=O**

| conformer | shape | relative energy (kcal/mol) |
| --- | --- | --- |
| 1 | C1-C2-C4-C5 -172°; C2-C4-C5-C6 -68°; C4-C5-N8-C9 52°; C5-N8-C9-C10 -168° | 0.00 |
| 2 | C1-C2-C4-C5 -180°; C2-C4-C5-C6 64°; C4-C5-N8-C9 -54°; C5-N8-C9-C10 169° | 0.03 |
| 3 | C1-C2-C4-C5 112°; C2-C4-C5-C6 179°; C4-C5-N8-C9 180°; C5-N8-C9-C10 173°; hydrogen bond N8-H···O3 2.07 Å | 0.08 |
| 4 | C1-C2-C4-C5 -119°; C2-C4-C5-C6 -72°; C4-C5-N8-C9 59°; C5-N8-C9-C10 178° | 0.53 |
| 5 | C1-C2-C4-C5 175°; C2-C4-C5-C6 -61°; C4-C5-N8-C9 61°; C5-N8-C9-C10 175° | 1.38 |

**c1ccc(CSSCC2CCC2)cc1**

| conformer | shape | relative energy (kcal/mol) |
| --- | --- | --- |
| 1 | C3-C4-C5-S6 -103°; C4-C5-S6-S7 60°; C5-S6-S7-C8 -89°; S6-S7-C8-C9 -62°; S7-C8-C9-C10 -171° | 0.00 |
| 2 | C3-C4-C5-S6 -112°; C4-C5-S6-S7 70°; C5-S6-S7-C8 -102°; S6-S7-C8-C9 89°; S7-C8-C9-C10 66° | 0.55 |
| 3 | C3-C4-C5-S6 76°; C4-C5-S6-S7 59°; C5-S6-S7-C8 -90°; S6-S7-C8-C9 -178°; S7-C8-C9-C10 70° | 0.74 |
| 4 | C3-C4-C5-S6 -100°; C4-C5-S6-S7 62°; C5-S6-S7-C8 -90°; S6-S7-C8-C9 -89°; S7-C8-C9-C10 -54° | 1.38 |
| 5 | C3-C4-C5-S6 -101°; C4-C5-S6-S7 59°; C5-S6-S7-C8 -90°; S6-S7-C8-C9 -177°; S7-C8-C9-C10 174° | 1.44 |

**CC(=O)CC=C=CCl**

| conformer | shape | relative energy (kcal/mol) |
| --- | --- | --- |
| 1 | C1-C2-C4-C5 -170°; C2-C4-C5-C6 133° | 0.00 |
| 2 | C1-C2-C4-C5 -82°; C2-C4-C5-C6 108° | 0.09 |
| 3 | C1-C2-C4-C5 167°; C2-C4-C5-C6 -136° | 0.14 |
| 4 | C1-C2-C4-C5 90°; C2-C4-C5-C6 -114° | 0.49 |
| 5 | C1-C2-C4-C5 -76°; C2-C4-C5-C6 -4° | 0.56 |

**C=CCC[C@H](O)c1ccc(N)cc1**

| conformer | shape | relative energy (kcal/mol) |
| --- | --- | --- |
| 1 | C1-C2-C3-C4 -125°; C2-C3-C4-C5 64°; C3-C4-C5-O6 -177°; C4-C5-O6-H22 -174°; C4-C5-C7-C8 -111° | 0.00 |
| 2 | C1-C2-C3-C4 116°; C2-C3-C4-C5 -68°; C3-C4-C5-O6 -62°; C4-C5-O6-H22 -176°; C4-C5-C7-C8 71° | 0.32 |
| 3 | C1-C2-C3-C4 118°; C2-C3-C4-C5 177°; C3-C4-C5-O6 -176°; C4-C5-O6-H22 -171°; C4-C5-C7-C8 -112° | 0.56 |
| 4 | C1-C2-C3-C4 -119°; C2-C3-C4-C5 -180°; C3-C4-C5-O6 -175°; C4-C5-O6-H22 -172°; C4-C5-C7-C8 67° | 0.60 |
| 5 | C1-C2-C3-C4 0°; C2-C3-C4-C5 -180°; C3-C4-C5-O6 -61°; C4-C5-O6-H22 -172°; C4-C5-C7-C8 -108° | 0.82 |

**C=C(/C=C\CC#N)OC**

| conformer | shape | relative energy (kcal/mol) |
| --- | --- | --- |
| 1 | C1-C2-C3-C4 -176°; C3-C4-C5-C6 159°; C1-C2-O8-C9 0° | 0.00 |
| 2 | C1-C2-C3-C4 178°; C3-C4-C5-C6 -79°; C1-C2-O8-C9 -4° | 0.19 |
| 3 | C1-C2-C3-C4 -178°; C3-C4-C5-C6 -100°; C1-C2-O8-C9 -2° | 0.22 |
| 4 | C1-C2-C3-C4 46°; C3-C4-C5-C6 -102°; C1-C2-O8-C9 0° | 1.06 |
| 5 | C1-C2-C3-C4 -44°; C3-C4-C5-C6 -141°; C1-C2-O8-C9 -1° | 1.43 |